Distorted molecules, calculated positions (bohr), relaxed positions (bohr), forces (hartree/bohr, ±0.00018) and work on the way back, half of force times distance (hartree). Atoms in the order of the SMILES, hydrogens last

**O=C(OCCO)OCC1CC1**

Positions:
O1 -1.425 1.197 -1.922
C2 0.059 1.576 -0.102
O3 -0.424 2.642 1.780
C4 -3.000 3.599 2.113
C5 -2.981 4.798 5.021
O6 -2.570 3.164 6.859
O7 2.449 0.727 -0.222
C8 3.205 -0.786 -2.552
C9 2.963 -3.378 -2.012
C10 2.294 -5.168 -4.267
C11 0.493 -4.421 -2.514
H12 -3.248 5.150 0.662
H13 -4.345 2.249 2.197
H14 -5.100 5.784 5.097
H15 -1.425 6.599 4.843
H16 -1.047 2.398 6.459
H17 5.332 -0.297 -2.763
H18 2.134 0.087 -3.881
H19 4.102 -4.509 -0.399
H20 2.203 -4.604 -6.013
H21 3.559 -7.126 -4.175
H22 -0.320 -6.387 -1.129
H23 -1.479 -3.295 -2.957

Relaxed positions:
O1 -1.600 1.230 -1.872
C2 -0.046 1.530 -0.240
O3 -0.438 2.754 1.932
C4 -2.965 3.700 2.251
C5 -3.031 4.869 4.844
O6 -2.607 3.064 6.764
O7 2.342 0.757 -0.264
C8 3.084 -0.704 -2.447
C9 2.790 -3.470 -1.979
C10 2.399 -5.151 -4.236
C11 0.266 -4.696 -2.421
H12 -3.373 5.083 0.783
H13 -4.294 2.137 2.102
H14 -4.902 5.659 5.174
H15 -1.650 6.403 4.947
H16 -0.989 2.307 6.441
H17 5.053 -0.200 -2.746
H18 1.962 -0.109 -4.063
H19 3.933 -4.221 -0.461
H20 2.287 -4.257 -6.068
H21 3.306 -6.977 -4.229
H22 -0.267 -6.224 -1.180
H23 -1.256 -3.484 -3.028

Forces:
O1 0.0174 0.0115 0.0320
C2 0.0202 -0.1156 -0.2220
O3 -0.0500 0.0892 0.1744
C4 0.0540 0.0864 0.0428
C5 -0.0275 0.1027 -0.1021
O6 -0.0221 -0.0139 0.0332
O7 0.0136 -0.0019 0.0064
C8 0.0813 0.0585 0.0672
C9 0.0140 -0.0751 0.0231
C10 0.0959 -0.0862 0.0518
C11 -0.1623 -0.0694 0.0817
H12 -0.0038 -0.0227 0.0191
H13 -0.0366 -0.0511 -0.0134
H14 0.0569 -0.0269 0.0069
H15 -0.0404 -0.0470 0.0114
H16 0.0347 -0.0220 -0.0005
H17 -0.0373 0.0000 0.0023
H18 -0.0311 0.0079 -0.0512
H19 -0.0234 0.0418 -0.0414
H20 0.0001 0.0410 -0.0945
H21 -0.0454 0.0496 0.0018
H22 0.0271 0.0652 -0.0351
H23 0.0647 -0.0221 0.0063

Work:
O1 -0.0005
C2 0.0169
O3 0.0186
C4 0.0083
C5 0.0134
O6 -0.0005
O7 -0.0009
C8 0.0010
C9 0.0026
C10 0.0051
C11 0.0318
H12 0.0022
H13 0.0026
H14 0.0076
H15 0.0097
H16 0.0020
H17 0.0052
H18 0.0066
H19 0.0093
H20 0.0097
H21 0.0094
H22 0.0069
H23 0.0091

Sum of the work: 0.1760 hartree. Energy above the relaxed shape: 0.1844 hartree

**C=C[C@@H](S/C=C/CCO)C1CCC1**

Positions:
C1 4.667 -2.461 -1.594
C2 3.750 0.076 -1.592
C3 0.911 0.782 -1.913
S4 -0.025 2.448 0.755
C5 0.255 0.287 3.086
C6 -0.242 0.643 5.511
C7 -0.291 -1.414 7.489
C8 -3.093 -2.396 8.245
O9 -4.267 -3.023 6.229
C10 0.522 2.493 -4.351
C11 1.165 1.148 -6.842
C12 -1.909 0.649 -6.962
C13 -2.146 2.809 -5.048
H14 3.269 -3.696 -1.652
H15 6.549 -2.941 -1.280
H16 4.929 1.337 -1.420
H17 -0.435 -0.923 -2.370
H18 0.892 -1.658 2.552
H19 -0.903 2.576 6.057
H20 0.745 -0.737 8.943
H21 0.621 -2.813 6.888
H22 -2.714 -3.423 9.620
H23 -3.712 -0.503 9.201
H24 -4.270 -1.721 5.021
H25 1.802 4.144 -4.096
H26 2.359 -0.575 -6.781
H27 1.716 2.142 -8.299
H28 -2.282 -1.236 -6.643
H29 -2.600 1.316 -9.053
H30 -2.471 4.553 -5.880
H31 -3.395 2.694 -3.597

Relaxed positions:
C1 4.513 -2.396 -1.580
C2 3.732 -0.002 -1.682
C3 1.042 0.759 -2.035
S4 -0.084 2.529 0.707
C5 0.148 0.206 3.048
C6 -0.247 0.636 5.506
C7 -0.200 -1.411 7.460
C8 -2.865 -2.062 8.344
O9 -4.369 -3.021 6.351
C10 0.687 2.458 -4.334
C11 1.128 1.032 -6.855
C12 -1.760 0.690 -7.103
C13 -2.113 2.802 -5.116
H14 3.189 -3.946 -1.750
H15 6.485 -2.863 -1.327
H16 5.076 1.534 -1.495
H17 -0.145 -0.922 -2.226
H18 0.654 -1.668 2.390
H19 -0.722 2.529 6.138
H20 0.914 -0.817 9.092
H21 0.671 -3.109 6.678
H22 -2.803 -3.539 9.774
H23 -3.748 -0.393 9.191
H24 -4.226 -1.855 4.965
H25 1.780 4.185 -4.067
H26 2.297 -0.659 -6.768
H27 1.877 2.290 -8.301
H28 -2.383 -1.140 -6.402
H29 -2.587 0.999 -8.959
H30 -2.423 4.634 -5.995
H31 -3.521 2.516 -3.646

Forces:
C1 -0.0170 0.1360 0.0044
C2 -0.1098 -0.2046 -0.0285
C3 0.0166 -0.0393 -0.0538
S4 -0.0158 0.0408 0.0018
C5 0.0119 -0.0542 0.0021
C6 -0.0264 0.0213 0.0214
C7 -0.0973 0.0923 -0.0038
C8 0.0717 0.2221 -0.0367
O9 -0.0655 -0.0671 -0.0573
C10 0.0747 0.0106 0.0307
C11 -0.0597 -0.0897 0.0749
C12 0.0332 0.0686 -0.0905
C13 0.0093 -0.0246 -0.0172
H14 -0.0526 -0.0674 -0.0060
H15 0.0270 -0.0054 0.0024
H16 0.1166 0.1417 0.0177
H17 0.0302 0.0221 0.0176
H18 -0.0057 0.0189 -0.0011
H19 0.0062 -0.0170 0.0005
H20 0.0243 0.0215 0.0607
H21 0.0755 -0.1232 -0.0577
H22 0.0125 -0.1234 0.1134
H23 -0.0106 -0.0289 -0.0116
H24 0.0037 0.0157 -0.0111
H25 -0.0160 -0.0009 0.0040
H26 -0.0077 0.0094 0.0055
H27 0.0285 0.0631 -0.0689
H28 -0.0198 -0.0346 0.0156
H29 0.0087 -0.0249 0.0515
H30 -0.0060 0.0309 -0.0247
H31 -0.0404 -0.0099 0.0447

Work:
C1 0.0058
C2 0.0103
C3 0.0048
S4 0.0021
C5 0.0015
C6 -0.0001
C7 -0.0042
C8 0.0434
O9 -0.0002
C10 0.0062
C11 0.0058
C12 0.0103
C13 0.0008
H14 0.0108
H15 -0.0011
H16 0.0219
H17 0.0057
H18 0.0007
H19 0.0010
H20 0.0057
H21 0.0262
H22 0.0153
H23 -0.0013
H24 -0.0007
H25 0.0002
H26 -0.0001
H27 0.0070
H28 0.0012
H29 0.0064
H30 0.0025
H31 0.0023

Sum of the work: 0.1902 hartree. Energy above the relaxed shape: 0.1848 hartree

**[SiH3]c1cc(Br)no1**

Positions:
Si1 0.561 -0.780 3.193
C2 -0.629 -0.113 0.224
C3 0.254 1.487 -1.297
C4 -0.832 1.330 -3.479
Br5 -0.843 2.941 -6.420
N6 -1.805 -1.118 -3.584
O7 -1.308 -2.079 -1.293
H8 2.286 -3.514 3.906
H9 1.990 0.861 4.506
H10 -1.542 -1.843 4.993
H11 1.581 3.244 -0.586

Relaxed positions:
Si1 0.625 -1.299 3.525
C2 -0.140 -0.410 0.195
C3 0.387 1.675 -1.209
C4 -0.729 1.129 -3.583
Br5 -0.734 3.182 -6.433
N6 -1.836 -1.074 -3.646
O7 -1.470 -2.068 -1.239
H8 2.177 -3.605 3.534
H9 2.042 0.846 4.585
H10 -1.728 -1.723 4.942
H11 1.405 3.346 -0.668

Forces:
Si1 -0.0112 -0.1296 0.0889
C2 0.0094 -0.1102 0.0281
C3 0.1174 0.2284 0.0537
C4 -0.0524 -0.1072 -0.0901
Br5 0.0030 0.0290 -0.0304
N6 0.0137 0.0337 -0.0236
O7 -0.0584 -0.0115 0.0187
H8 -0.0198 0.0396 -0.0270
H9 0.0291 0.0522 0.0197
H10 0.0107 0.0198 -0.0171
H11 -0.0415 -0.0443 -0.0210

Work:
Si1 0.0480
C2 0.0183
C3 0.0316
C4 0.0128
Br5 0.0039
N6 0.0013
O7 0.0052
H8 0.0043
H9 0.0011
H10 0.0006
H11 0.0023

Sum of the work: 0.1293 hartree. Energy above the relaxed shape: 0.1366 hartree

**O=C1OC[C@@H]([C@H]2CO2)[C@@H]1O**

Positions:
O1 4.795 4.308 0.619
C2 3.440 2.405 0.452
O3 4.321 0.672 -1.061
C4 2.018 -1.486 -1.286
C5 -0.396 0.462 -0.655
C6 -2.567 -1.036 -0.288
C7 -2.953 -3.823 -0.466
O8 -1.998 -3.097 1.800
C9 0.648 2.346 1.397
O10 -0.461 4.384 1.490
H11 2.085 -1.791 -3.292
H12 2.208 -2.718 -0.213
H13 -0.982 1.393 -2.285
H14 -4.429 -0.061 0.336
H15 -4.854 -4.502 -0.589
H16 -1.720 -4.689 -1.812
H17 0.652 1.029 3.054
H18 0.336 5.702 2.044

Relaxed positions:
O1 4.661 4.317 0.955
C2 3.362 2.531 0.468
O3 4.100 0.576 -0.980
C4 1.999 -1.124 -1.367
C5 -0.366 0.411 -0.747
C6 -2.622 -1.100 0.067
C7 -2.962 -3.764 -0.574
O8 -2.154 -3.026 1.899
C9 0.653 2.135 1.311
O10 -0.662 4.415 1.550
H11 2.089 -1.755 -3.318
H12 2.206 -2.727 -0.093
H13 -0.884 1.593 -2.358
H14 -4.297 0.015 0.452
H15 -4.848 -4.546 -0.669
H16 -1.540 -4.727 -1.687
H17 0.704 1.092 3.104
H18 0.567 5.688 1.991

Forces:
O1 -0.0320 -0.0192 0.0196
C2 0.0340 0.0809 -0.0096
O3 -0.0531 -0.0832 0.0027
C4 -0.0333 0.3031 -0.1777
C5 0.0683 -0.0305 -0.0132
C6 -0.0866 -0.0369 0.0914
C7 0.0087 0.0198 -0.0398
O8 -0.0055 0.0180 0.0100
C9 0.0879 -0.1940 -0.0272
O10 -0.1468 0.0373 -0.0346
H11 0.0007 -0.0119 -0.0012
H12 0.0387 -0.2032 0.1789
H13 0.0110 0.0326 -0.0376
H14 0.0361 -0.0108 -0.0131
H15 -0.0107 -0.0027 0.0039
H16 0.0113 -0.0162 -0.0026
H17 -0.0006 0.0163 0.0057
H18 0.0718 0.1005 0.0447

Work:
O1 0.0054
C2 0.0037
O3 0.0100
C4 0.0624
C5 0.0024
C6 0.0198
C7 0.0027
O8 0.0016
C9 0.0219
O10 0.0143
H11 -0.0002
H12 0.0116
H13 0.0052
H14 0.0012
H15 -0.0001
H16 0.0012
H17 0.0006
H18 0.0064

Sum of the work: 0.1699 hartree. Energy above the relaxed shape: 0.1618 hartree